**Computed proton affinities of CC(=O)c1ccc(C=O)cc1 (isolated molecules, 298.15 K, ±0.5 kcal/mol)**

| ion formed | atom | proton affinity (kcal/mol) |
| --- | --- | --- |
| CC(=[OH+])c1ccc(C=O)cc1 | O | 199.4 |
| CC(=O)c1ccc(C=[OH+])cc1 | O | 196.4 |